Computed bond lengths and angles (isolated molecules, atoms numbered as in the SMILES, hydrogens last)

O=C(O)N(c1nnc(F)s1)S(=O)(=O)[C@]1(CO)CS[C@](S)(CO)C1

bond,length (Å)
O1=C2,1.199
C2-O3,1.338
C2-N4,1.398
N4-C5,1.407
C5:N6,1.296
N6:N7,1.369
N7:C8,1.287
C8-F9,1.309
C8:S10,1.718
N4-S11,1.712
S11=O12,1.419
S11=O13,1.425
S11-C14,1.803
C14-C15,1.539
C15-O16,1.400
C14-C17,1.534
C17-S18,1.814
S18-C19,1.831
C19-S20,1.824
C19-C21,1.534
C21-O22,1.407
C19-C23,1.538
S10:C5,1.729
C23-C14,1.531

angle,value (degrees)
O1-C2-O3,124.7
O1-C2-N4,125.2
O3-C2-N4,110.1
C2-N4-C5,120.2
C2-N4-S11,121.6
C5-N4-S11,118.2
N4-C5-N6,121.7
N4-C5-S10,123.1
N6-C5-S10,115.3
C5-N6-N7,112.4
N6-N7-C8,110.7
N7-C8-F9,122.2
N7-C8-S10,117.1
F9-C8-S10,120.7

O=C(O)N1[C@H](C(F)F)N[C@H]2OCCC[C@@]23CCC[C@H]13

bond,length (Å)
O1=C2,1.215
C2-O3,1.350
C2-N4,1.356
N4-C5,1.478
C5-C6,1.536
C6-F7,1.364
C6-F8,1.356
C5-N9,1.471
N9-C10,1.452
C10-O11,1.402
O11-C12,1.431
C12-C13,1.534
C13-C14,1.543
C14-C15,1.532
C15-C16,1.531
C16-C17,1.564
C17-C18,1.560
C18-C19,1.514
C19-N4,1.467
C15-C10,1.519
C19-C15,1.526

angle,value (degrees)
O1-C2-O3,122.1
O1-C2-N4,125.2
O3-C2-N4,112.7
C2-N4-C5,117.4
C2-N4-C19,125.2
C5-N4-C19,110.5
N4-C5-C6,112.3
N4-C5-N9,108.7
C6-C5-N9,112.9
C5-C6-F7,106.8
C5-C6-F8,112.0
F7-C6-F8,106.9
C5-N9-C10,110.0
N9-C10-O11,112.8

O=C(O)N1[C@H](CNC2CCCCCC2)CS[C@H]1F

bond,length (Å)
O1=C2,1.209
C2-O3,1.349
C2-N4,1.361
N4-C5,1.465
C5-C6,1.524
C6-N7,1.455
N7-C8,1.468
C8-C9,1.533
C9-C10,1.528
C10-C11,1.531
C11-C12,1.527
C12-C13,1.524
C13-C14,1.528
C5-C15,1.522
C15-S16,1.815
S16-C17,1.791
C17-F18,1.389
C17-N4,1.426
C14-C8,1.528

angle,value (degrees)
O1-C2-O3,123.7
O1-C2-N4,124.5
O3-C2-N4,111.8
C2-N4-C5,119.6
C2-N4-C17,123.0
C5-N4-C17,117.1
N4-C5-C6,111.1
N4-C5-C15,105.4
C6-C5-C15,111.9
C5-C6-N7,108.8
C6-N7-C8,114.1
N7-C8-C9,109.0
N7-C8-C14,108.4
C9-C8-C14,114.2

O=C(O)N1[C@H](CNC2CCCCCC2)CS[C@@H]1F

bond,length (Å)
O1=C2,1.208
C2-O3,1.349
C2-N4,1.364
N4-C5,1.459
C5-C6,1.525
C6-N7,1.453
N7-C8,1.466
C8-C9,1.529
C9-C10,1.530
C10-C11,1.530
C11-C12,1.530
C12-C13,1.530
C13-C14,1.527
C5-C15,1.521
C15-S16,1.820
S16-C17,1.806
C17-F18,1.392
C17-N4,1.419
C14-C8,1.523

angle,value (degrees)
O1-C2-O3,123.6
O1-C2-N4,124.5
O3-C2-N4,111.8
C2-N4-C5,120.2
C2-N4-C17,123.5
C5-N4-C17,115.0
N4-C5-C6,111.8
N4-C5-C15,104.7
C6-C5-C15,112.5
C5-C6-N7,109.3
C6-N7-C8,114.2
N7-C8-C9,109.7
N7-C8-C14,107.6
C9-C8-C14,114.1